## Reaction energies (calculated, gas phase, 298.15 K, ±3 kJ/mol)

reaction: reaction enthalpy (kJ/mol)
CC1(F)CCNCC1 + ClCl (chlorine) ⇌ CC1(F)CCNCC1Cl + Cl (hydrogen chloride): -126
CC1(F)CCNCC1 + ClCl (chlorine) ⇌ FC1(CCl)CCNCC1 + Cl (hydrogen chloride): -111
O=c1ccoc(CF)c1 + ClCl (chlorine) ⇌ O=c1ccoc(CF)c1Cl + Cl (hydrogen chloride): -104
O=c1ccoc(CF)c1 + C (methane) ⇌ CF (fluoromethane) + Cc1cc(=O)cco1: 3